Reaction enthalpies from bond strengths (computed, isolated molecules, 298.15 K, bond dissociation enthalpies in kJ/mol, machine-learned potential, ±2 kJ/mol):

OB(O)C(Br)CCc1ccncc1 + hydrogen sulfide, S → Sc1ccncc1 + CCC(Br)B(O)O; broken C-C in OB(O)C(Br)CCc1ccncc1 437.1, S-H in hydrogen sulfide, S 380.5; formed C-S in Sc1ccncc1 366.7, C-H in CCC(Br)B(O)O 427.7; ΔH 817.6 - 794.4 = 23.2 kJ/mol